Computed positions (Å), a relaxed molecule. Atoms in the order of the SMILES, hydrogens last

C=C[C@H](OC/C=C\C=O)Oc1ccccc1

Angles: C1–C2–C3 125°, C2–C3–O4 112°, C2–C3–O10 108°, O4–C3–O10 112°, C3–O4–C5 114°, O4–C5–C6 106°, C5–C6–C7 126°, C6–C7–C8 123°, C7–C8–O9 124°, C3–O10–C11 118°, O10–C11–C12 125°, O10–C11–C16 115°, C12–C11–C16 120°, C11–C12–C13 119°, C12–C13–C14 121°, C13–C14–C15 119°, C14–C15–C16 120°, C11–C16–C15 120°

C3 [C@H]: H20, O4, O10 anticlockwise seen from C2
C6=C7 Z: C5 and C8 on the same side

atom,x (Å),y (Å),z (Å)
C1,0.347,2.148,2.762
C2,0.363,2.398,1.456
C3,0.746,1.413,0.392
O4,-0.194,1.372,-0.650
C5,-1.497,0.965,-0.239
C6,-2.316,0.855,-1.481
C7,-3.602,0.482,-1.547
C8,-4.395,0.120,-0.365
O9,-3.974,0.152,0.773
O10,0.929,0.156,0.994
C11,1.581,-0.812,0.276
C12,1.935,-0.697,-1.064
C13,2.613,-1.750,-1.677
C14,2.924,-2.907,-0.976
C15,2.549,-3.013,0.361
C16,1.882,-1.973,0.988
H17,0.612,1.176,3.146
H18,0.067,2.918,3.466
H19,0.097,3.376,1.073
H20,1.674,1.724,-0.095
H21,-1.456,0.008,0.287
H22,-1.933,1.685,0.456
H23,-1.791,1.103,-2.395
H24,-4.098,0.432,-2.507
H25,-5.434,-0.194,-0.562
H26,1.667,0.177,-1.635
H27,2.889,-1.658,-2.718
H28,3.446,-3.716,-1.464
H29,2.781,-3.909,0.921
H30,1.588,-2.036,2.025